Reaction enthalpies from bond strengths (computed, gas phase, 298.15 K, bond dissociation enthalpies in kcal/mol, ±0.5 kcal/mol)

NC1CC(Cc2ccccc2)CO1 + C -> CCc1ccccc1 + NC1CCCO1
Broken: C-C in NC1CC(Cc2ccccc2)CO1 75.8, C-H in C 104.7
Formed: C-C in CCc1ccccc1 77.5, C-H in NC1CCCO1 97.8
ΔH = 180.5 - 175.3 = 5.2 kcal/mol

NC1CC(O)CO1 + N -> NC1COC(N)C1 + O
Broken: C-O in NC1CC(O)CO1 95.1, N-H in N 107.2
Formed: C-N in NC1COC(N)C1 85.7, O-H in O 118.6
ΔH = 202.3 - 204.3 = -2.0 kcal/mol

NC1CC(S)CO1 + CCl -> CSC1COC(N)C1 + Cl
Broken: S-H in NC1CC(S)CO1 87.6, C-Cl in CCl 83.6
Formed: S-C in CSC1COC(N)C1 74.1, H-Cl in Cl 103.0
ΔH = 171.2 - 177.1 = -5.9 kcal/mol